Proton affinities (computed, gas phase, 298.15 K, ±0.5 kcal/mol)

CC(C)c1cc(O)on1:

ion formed,atom,proton affinity (kcal/mol)
CC(C)c1cc(O)o[nH+]1,N,213.1
CC(C)c1cc([OH2+])on1,O,159.5

CC(C)c1cc(S)no1:

ion formed,atom,proton affinity (kcal/mol)
CC(C)c1cc(S)[nH+]o1,N,211.0
CC(C)c1cc([SH2+])no1,S,180.3

CC(C)c1cc(S)on1:

ion formed,atom,proton affinity (kcal/mol)
CC(C)c1cc(S)o[nH+]1,N,212.7
CC(C)c1cc([SH2+])on1,S,176.4

CCc1cc(Br)on1:

ion formed,atom,proton affinity (kcal/mol)
CCc1cc(Br)o[nH+]1,N,207.2

CCc1cc(C)on1:

ion formed,atom,proton affinity (kcal/mol)
CCc1cc(C)o[nH+]1,N,214.9

CCc1cc(C=O)on1:

ion formed,atom,proton affinity (kcal/mol)
CCc1cc(C=O)o[nH+]1,N,202.8
CCc1cc(C=[OH+])on1,O,190.1